# Vibrations of C#CCCCC(F)(F)F, C6H7F3 (calculated, gas phase, harmonic)

Vibrational wavenumbers, cm⁻¹: 38, 69, 122, 164, 196, 296, 340, 366, 394, 536, 546, 558, 649, 657, 671, 776, 843, 879, 901, 1026, 1050, 1096, 1147, 1180, 1249, 1272, 1290, 1344, 1367, 1376, 1434, 1486, 1488, 1509, 2176, 3046, 3061, 3071, 3093, 3109, 3131, 3463
Zero-point energy: 314 kJ/mol
Entropy at 298.15 K (vibrations below 60 cm^-1 counted as 60): 398.6 J/(mol K)
Rotational constants (GHz): 3.204, 0.791, 0.729